**Calculated proton affinities (isolated molecules, 298.15 K, ±0.02 eV)**

OCC1CC(C2CC2)CO1

ion formed            atom  proton affinity (eV)
OCC1CC(C2CC2)C[OH+]1  O     8.979

CC(=O)NC1CCCC(Cc2ccccc2)N1

ion formed                       atom  proton affinity (eV)
CC(=O)NC1CCCC(Cc2ccccc2)[NH2+]1  N     10.303
CC(=[OH+])NC1CCCC(Cc2ccccc2)N1   O     9.947

COC(=O)CC(=O)OCBr

ion formed             atom  proton affinity (eV)
COC(=[OH+])CC(=O)OCBr  O     8.909
COC(=O)CC(=[OH+])OCBr  O     8.890

CC(=O)CCC(C)S(C)(=O)=O

ion formed                  atom  proton affinity (eV)
CC(=[OH+])CCC(C)S(C)(=O)=O  O     9.206

COC(=O)CC(C#N)S(C)=O

ion formed                atom  proton affinity (eV)
COC(=O)CC(C#N)S(C)=[OH+]  O     9.149
COC(=[OH+])CC(C#N)S(C)=O  O     9.028
COC(=O)CC(C#[NH+])S(C)=O  N     8.341

Cc1ccc2ccc(-c3ccccc3)nc2c1

ion formed                      atom  proton affinity (eV)
Cc1ccc2ccc(-c3ccccc3)[nH+]c2c1  N     10.213

CC(CCC(N)=O)C(N)=O

ion formed              atom  proton affinity (eV)
CC(CCC(N)=O)C(N)=[OH+]  O     9.987
CC(CCC(N)=[OH+])C(N)=O  O     9.894

O=CC1CC(c2ccccc2)CO1

ion formed                atom  proton affinity (eV)
O=CC1CC(c2ccccc2)C[OH+]1  O     8.765
[OH+]=CC1CC(c2ccccc2)CO1  O     8.752